Car of single atoms of H, Na and O, Na8H8O9, calculated

Start (Å):
O -5.96 -0.09 -0.02
Na -2.38 0.05 0.06
O -0.66 -0.03 -0.04
H 1.01 -0.05 0.09
Na 2.82 -0.14 -0.08
O 4.59 0.10 -0.04
H 5.93 0.25 0.08
Na 5.92 2.05 -0.00
O 4.51 2.40 -0.02
H 2.85 2.55 -0.00
Na 2.08 4.10 -0.10
O 0.72 4.75 -0.15
H -0.98 4.69 0.05
Na -2.58 4.43 0.13
O -3.39 2.79 0.04
H -4.84 2.43 0.16
Na -6.05 1.78 0.05
O -1.89 -1.78 -0.02
H -5.28 -1.83 -0.09
Na -4.35 -3.31 -0.06
O -2.74 -3.35 0.04
H 5.28 -1.76 0.03
Na 1.91 -1.82 -0.07
O 2.73 -3.18 -0.02
H 4.49 -3.29 0.01

Relaxed: Na8H8O9
Energy released: 1276 kcal/mol, ±2%

Relaxed positions (Å):
O -3.08 -0.36 -2.75
Na -0.94 1.48 1.00
O 0.44 0.49 2.51
H 0.54 0.78 3.42
Na 2.21 0.40 1.15
O 3.70 -1.25 0.71
H 4.13 -1.85 1.31
Na 4.34 -0.03 -0.88
O 2.97 1.61 -0.70
H 3.31 2.50 -0.59
Na 0.88 1.82 -1.39
O -0.30 3.36 -0.34
H 0.34 3.95 0.05
Na -2.38 3.80 -0.35
O -3.24 2.12 0.63
H -3.89 2.13 1.33
Na -3.27 0.35 -0.72
O -1.30 -0.54 -0.04
H -3.64 -0.38 -3.52
Na -1.25 -1.21 -2.12
O 0.04 -0.11 -0.65
H 2.20 -2.07 0.35
Na -0.24 -1.41 1.69
O 1.26 -2.30 0.20
H 0.89 -1.52 -0.29

---

House of single atoms of C, C16

Start (Å):
C (-2.74, -0.08, 0.05); C (-1.45, 0.04, 0.01); C (-0.14, -0.04, -0.13); C (1.07, -0.06, 0.06); C (2.41, 0.01, -0.05); C (2.71, 0.85, -0.00); C (2.70, 2.16, 0.07); C (2.69, 3.51, -0.09); C (1.91, 4.30, 0.04); C (1.12, 5.24, -0.03); C (0.14, 6.24, -0.06); C (-0.76, 5.61, 0.01); C (-1.66, 4.52, -0.03); C (-2.47, 3.82, -0.05); C (-2.63, 2.45, -0.03); C (-2.69, 1.20, 0.02)

Relaxed: C16
Energy released: 2165 kJ/mol, ±2%

Relaxed positions (Å):
C -2.43 0.25 -0.01
C -1.45 -0.48 -0.03
C -0.14 -0.82 -0.04
C 1.08 -0.65 -0.04
C 2.25 0.04 -0.04
C 2.98 1.02 -0.04
C 3.32 2.34 -0.03
C 3.15 3.55 -0.02
C 2.46 4.72 -0.01
C 1.48 5.46 -0.00
C 0.16 5.80 0.01
C -1.05 5.62 0.01
C -2.22 4.93 0.02
C -2.96 3.95 0.01
C -3.29 2.63 0.01
C -3.12 1.42 -0.00

---

Snake of single atoms of C, C12

Start (Å):
C (-0.05, 0.04, -0.04); C (0.69, 1.31, 0.02); C (1.88, 1.80, -0.14); C (2.87, 0.99, -0.07); C (3.67, -0.24, 0.12); C (4.39, -1.41, -0.01); C (5.55, -1.85, 0.02); C (6.66, -0.76, -0.09); C (7.33, 0.40, -0.05); C (8.22, 1.51, 0.11); C (9.42, 1.62, -0.05); C (10.19, 0.56, 0.04)

Relaxed: C12
Energy released: 207 kcal/mol, ±2%